**Computed enthalpies of isomers (isolated molecules, 298.15 K)**

C10H6ClNO2 (±0.6 kcal/mol)

isomer: ΔH relative to the lowest isomer listed (kcal/mol)
- O=C(O)c1ccc2ccc(Cl)cc2n1: 0.8
- O=C(O)c1ccc2ccc(Cl)nc2c1: 0.0

C5H10FNO2S (±0.2 kcal/mol)

- C/N=C(/CCF)S(C)(=O)=O: 4.1
- C/N=C(\CCF)S(C)(=O)=O: 0.0